## Computed enthalpies of isomers (isolated molecules, 298.15 K)

### C12H14 (±0.02 eV)

| isomer | relative enthalpy (eV) |
| --- | --- |
| C#C[C@H](C)CCc1ccccc1 | 0.033 |
| C#CC[C@H](C)Cc1ccccc1 | 0.000 |

### C5H6O (±0.007 eV)

| isomer | relative enthalpy (eV) |
| --- | --- |
| C#C[C@H]1C[C@H]1O | 0.008 |
| C#C[C@H]1C[C@@H]1O | 0.000 |

### C5H8ClF2NO (±0.02 eV)

| isomer | relative enthalpy (eV) |
| --- | --- |
| N=C(CC(F)F)OCCCl | 0.963 |
| O=CN(CCCl)CC(F)F | 0.657 |
| NC(=O)CC[C@H](Cl)C(F)F | 0.000 |

### C11H18O2 (±0.01 eV)

| isomer | relative enthalpy (eV) |
| --- | --- |
| C=CC[C@H](C=C)OC/C=C\COC | 0.087 |
| C=CC[C@H](C=C)OC/C=C/COC | 0.000 |

### C5H7BrO2S (±0.008 eV)

| isomer | relative enthalpy (eV) |
| --- | --- |
| C=C(/C=C\Br)S(C)(=O)=O | 0.040 |
| C=C(/C=C/Br)S(C)(=O)=O | 0.000 |

### C4H2N4 (±0.016 eV)

| isomer | relative enthalpy (eV) |
| --- | --- |
| N#Cc1ccnnn1 | 1.786 |
| N#Cc1cnnnc1 | 1.746 |
| N#Cc1ncncn1 | 0.000 |

### C13H12BN7O2 (±0.014 eV)

| isomer | relative enthalpy (eV) |
| --- | --- |
| OB(O)n1nnc(/N=C(/C=C\c2ccccc2)c2ncc[nH]2)n1 | 0.306 |
| OB(O)n1nnc(/N=C(\C=C/c2ccccc2)c2ncc[nH]2)n1 | 0.195 |
| OB(O)n1nnc(/N=C(/C=C/c2ccccc2)c2ncc[nH]2)n1 | 0.052 |
| OB(O)n1nnc(/N=C(\C=C\c2ccccc2)c2ncc[nH]2)n1 | 0.000 |

### C18H27NOS (±0.04 eV)

| isomer | relative enthalpy (eV) |
| --- | --- |
| ONc1ccc(CC[C@H]2CC[C@@H]3CSCCC[C@H]3C2)cc1 | 1.108 |
| CCOc1ccc(C)c(S)c1/C=N/[C@H]1CC[C@@H]1C(C)(C)C | 0.913 |
| c1cncc(C[C@H]2CCO[C@H](SCC3CCCCC3)C2)c1 | 0.000 |